Reaction enthalpies from bond strengths (calculated, isolated molecules, 298.15 K, bond dissociation enthalpies in kcal/mol, machine-learned potential, ±0.6 kcal/mol):

C=C(C)c1ccc(C(N)=O)cc1 + OO (hydrogen peroxide) -> C=C(C)c1ccc(C(=O)O)cc1 + NO (hydroxylamine): ΔH -25.2 kcal/mol
  broken: C-N in C=C(C)c1ccc(C(N)=O)cc1 97.9, O-O in OO (hydrogen peroxide) 50.1
  formed: C-O in C=C(C)c1ccc(C(=O)O)cc1 109.6, N-O in NO (hydroxylamine) 63.6

C=C(C)c1ccc(S)cc1 + CCl (chloromethane) -> C=C(C)C (isobutene) + Sc1ccc(Cl)cc1: ΔH 0.7 kcal/mol
  broken: C-C in C=C(C)c1ccc(S)cc1 113.4, C-Cl in CCl (chloromethane) 83.6
  formed: C-C in C=C(C)C (isobutene) 99.2, C-Cl in Sc1ccc(Cl)cc1 97.1

C=C(C)c1ccc([Si](C)(C)C)cc1 + O (water) -> C=C(C)O + C[Si](C)(C)c1ccccc1 (trimethylsilylbenzene): ΔH 9.0 kcal/mol
  broken: C-C in C=C(C)c1ccc([Si](C)(C)C)cc1 112.5, O-H in O (water) 118.6
  formed: C-O in C=C(C)O 109.7, C-H in C[Si](C)(C)c1ccccc1 (trimethylsilylbenzene) 112.4

C=CCc1ccc(-c2ccc(Cl)cc2)cc1 + O (water) -> OCc1ccc(-c2ccc(Cl)cc2)cc1 + C=C (ethylene): ΔH 15.9 kcal/mol
  broken: C-C in C=CCc1ccc(-c2ccc(Cl)cc2)cc1 87.6, O-H in O (water) 118.6
  formed: C-O in OCc1ccc(-c2ccc(Cl)cc2)cc1 79.8, C-H in C=C (ethylene) 110.5